Distorted molecules: computed positions (Å) and forces (kcal/mol/Å, ±0.2); atoms in the order of the SMILES, hydrogens last

C=C(CO/C=C\c1ccccc1)[N+](=O)[O-]

Energy above the relaxed shape: 7.7 kcal/mol

| atom | x (Å) | y (Å) | z (Å) | Fx (kcal/mol/Å) | Fy (kcal/mol/Å) | Fz (kcal/mol/Å) |
| --- | --- | --- | --- | --- | --- | --- |
| C1 | 2.088 | -1.232 | -0.791 | -0.9 | 0.9 | 0.8 |
| C2 | 2.877 | -0.612 | 0.076 | -2.7 | -0.5 | -1.0 |
| C3 | 2.464 | 0.387 | 1.120 | -16.7 | 14.5 | -14.1 |
| O4 | 1.047 | 0.706 | 0.962 | 57.6 | -100.3 | 103.5 |
| C5 | 0.720 | 1.530 | 0.074 | -21.1 | 72.1 | -77.1 |
| C6 | -0.499 | 1.584 | -0.475 | -5.7 | 6.8 | -9.0 |
| C7 | -1.654 | 0.717 | -0.247 | 3.0 | 0.9 | 1.1 |
| C8 | -2.754 | 0.850 | -1.104 | -2.0 | -0.6 | -0.5 |
| C9 | -3.885 | 0.059 | -0.953 | 1.5 | 0.7 | 0.3 |
| C10 | -3.941 | -0.886 | 0.066 | -0.2 | -0.5 | 0.5 |
| C11 | -2.860 | -1.027 | 0.928 | 0.5 | 0.4 | -0.3 |
| C12 | -1.726 | -0.236 | 0.780 | -1.2 | -0.4 | -0.4 |
| N13 | 4.318 | -0.899 | 0.059 | -0.1 | 0.3 | 0.5 |
| O14 | 4.986 | -0.304 | 0.899 | -0.5 | 0.2 | 0.5 |
| O15 | 4.761 | -1.688 | -0.756 | -0.6 | 0.4 | 0.2 |
| H16 | 2.504 | -1.931 | -1.498 | 0.1 | -0.2 | 0.0 |
| H17 | 1.027 | -1.032 | -0.784 | 0.2 | -0.2 | -0.4 |
| H18 | 3.034 | 1.311 | 1.003 | 0.7 | -0.6 | 0.3 |
| H19 | 2.662 | -0.001 | 2.115 | -9.7 | 1.5 | 1.1 |
| H20 | 1.495 | 2.231 | -0.212 | -0.8 | 5.8 | -6.4 |
| H21 | -0.631 | 2.376 | -1.200 | -0.9 | -0.1 | 0.3 |
| H22 | -2.717 | 1.585 | -1.897 | 0.2 | -0.1 | 0.3 |
| H23 | -4.721 | 0.182 | -1.626 | -0.3 | 0.0 | -0.3 |
| H24 | -4.820 | -1.501 | 0.190 | -0.3 | -0.3 | 0.0 |
| H25 | -2.898 | -1.752 | 1.728 | -0.2 | -0.4 | 0.3 |
| H26 | -0.903 | -0.345 | 1.466 | -0.1 | -0.2 | 0.2 |

CN(CB(O)O)C(=O)CBr

Energy above the relaxed shape: 6.5 kcal/mol

| atom | x (Å) | y (Å) | z (Å) | Fx (kcal/mol/Å) | Fy (kcal/mol/Å) | Fz (kcal/mol/Å) |
| --- | --- | --- | --- | --- | --- | --- |
| C1 | 0.143 | 1.605 | -0.830 | -29.4 | 20.1 | -15.4 |
| N2 | 0.003 | 0.487 | 0.041 | -10.5 | -25.6 | 16.1 |
| C3 | 1.262 | -0.056 | 0.593 | 14.6 | -4.1 | -9.8 |
| B4 | 1.636 | -1.524 | 0.030 | -37.0 | 18.6 | 16.0 |
| O5 | 2.797 | -1.718 | -0.564 | 48.9 | -11.9 | -24.2 |
| O6 | 0.761 | -2.528 | 0.130 | 21.0 | -29.7 | -17.5 |
| C7 | -1.177 | -0.051 | 0.452 | 38.3 | -34.6 | 47.1 |
| O8 | -1.191 | -1.045 | 1.261 | -4.2 | 47.1 | -43.4 |
| C9 | -2.460 | 0.575 | 0.045 | -15.7 | 7.6 | -0.6 |
| Br10 | -2.747 | 2.299 | 0.957 | 4.1 | -6.1 | -4.9 |
| H11 | -0.852 | 1.862 | -1.260 | 19.7 | 0.4 | 7.7 |
| H12 | 0.531 | 2.481 | -0.295 | -1.4 | -4.4 | -3.4 |
| H13 | 0.787 | 1.358 | -1.662 | 7.2 | -0.8 | -3.0 |
| H14 | 1.151 | -0.123 | 1.679 | 2.7 | 4.0 | -1.2 |
| H15 | 2.091 | 0.636 | 0.317 | -17.6 | -6.6 | 9.1 |
| H16 | 2.982 | -2.625 | -0.865 | -8.8 | 15.3 | 7.7 |
| H17 | -0.008 | -2.304 | 0.619 | -31.3 | 12.8 | 19.3 |
| H18 | -3.263 | -0.047 | 0.427 | 1.6 | -0.7 | -6.1 |
| H19 | -2.544 | 0.766 | -1.027 | -2.1 | -1.5 | 6.3 |

OB(O)[C@H](Br)CCc1ccccc1

Energy above the relaxed shape: 22.3 kcal/mol

| atom | x (Å) | y (Å) | z (Å) | Fx (kcal/mol/Å) | Fy (kcal/mol/Å) | Fz (kcal/mol/Å) |
| --- | --- | --- | --- | --- | --- | --- |
| O1 | -1.300 | -1.504 | -1.110 | 0.3 | 0.3 | -0.8 |
| B2 | -0.986 | -0.305 | -1.668 | -0.1 | -1.4 | 0.7 |
| O3 | -0.137 | -0.258 | -2.725 | 0.1 | 0.3 | -0.1 |
| C4 | -1.783 | 0.949 | -1.095 | -3.9 | -7.3 | 3.9 |
| Br5 | -1.108 | 2.622 | -1.890 | 0.2 | 0.9 | 0.9 |
| C6 | -1.894 | 1.076 | 0.419 | -25.7 | -68.1 | 25.6 |
| C7 | -0.593 | 1.398 | 1.159 | -4.0 | -7.4 | 2.9 |
| C8 | 0.466 | 0.345 | 0.989 | 0.8 | -0.6 | 0.1 |
| C9 | 0.402 | -0.845 | 1.718 | 0.0 | 0.9 | -0.2 |
| C10 | 1.344 | -1.846 | 1.531 | -0.7 | -0.3 | 0.5 |
| C11 | 2.371 | -1.673 | 0.606 | 0.5 | 0.7 | -0.4 |
| C12 | 2.452 | -0.491 | -0.117 | 0.2 | -0.4 | -0.2 |
| C13 | 1.505 | 0.512 | 0.076 | 0.0 | 0.2 | 0.1 |
| H14 | -0.803 | -2.223 | -1.507 | 0.3 | -0.2 | -0.4 |
| H15 | 0.012 | 0.644 | -3.025 | 0.0 | -0.1 | -0.1 |
| H16 | -2.794 | 0.889 | -1.503 | 0.7 | 0.1 | 0.4 |
| H17 | -2.398 | -0.171 | 0.880 | 34.9 | 87.9 | -33.3 |
| H18 | -2.634 | 1.839 | 0.662 | -2.7 | -5.7 | 2.3 |
| H19 | -0.215 | 2.362 | 0.818 | -0.9 | 0.3 | -1.3 |
| H20 | -0.831 | 1.506 | 2.219 | 0.1 | 0.2 | -0.5 |
| H21 | -0.400 | -0.986 | 2.432 | -0.1 | 0.0 | -0.1 |
| H22 | 1.280 | -2.759 | 2.106 | 0.1 | 0.2 | -0.2 |
| H23 | 3.106 | -2.451 | 0.459 | 0.0 | -0.2 | 0.0 |
| H24 | 3.247 | -0.348 | -0.835 | 0.0 | 0.0 | 0.0 |
| H25 | 1.571 | 1.433 | -0.490 | 0.0 | -0.2 | 0.1 |

C=C/C=C\OP(=O)(O)O

Energy above the relaxed shape: 28.4 kcal/mol

| atom | x (Å) | y (Å) | z (Å) | Fx (kcal/mol/Å) | Fy (kcal/mol/Å) | Fz (kcal/mol/Å) |
| --- | --- | --- | --- | --- | --- | --- |
| C1 | -2.591 | 2.249 | -0.347 | 1.6 | -27.1 | -14.1 |
| C2 | -1.495 | 1.516 | -0.243 | 32.3 | -47.0 | -4.2 |
| C3 | -1.404 | 0.135 | -0.805 | 65.1 | -14.0 | 22.7 |
| C4 | -0.322 | -0.706 | -0.702 | 2.0 | 117.5 | 48.5 |
| O5 | 0.927 | -0.190 | -0.008 | -145.6 | 49.9 | -75.6 |
| P6 | 1.872 | -1.201 | 0.475 | 106.7 | -107.1 | 19.3 |
| O7 | 2.223 | -2.390 | -0.376 | -30.1 | 38.6 | 34.8 |
| O8 | 3.102 | -0.268 | 0.706 | 78.1 | 13.5 | -49.2 |
| O9 | 1.408 | -1.453 | 1.983 | 16.2 | -60.2 | 1.3 |
| H10 | -3.412 | 1.809 | -0.881 | -9.7 | 5.6 | -1.6 |
| H11 | -2.646 | 3.210 | 0.048 | -5.9 | 31.9 | 12.9 |
| H12 | -0.570 | 1.781 | 0.282 | -13.1 | 8.7 | -3.9 |
| H13 | -2.168 | -0.357 | -1.330 | -30.9 | -2.0 | -13.4 |
| H14 | -0.184 | -1.668 | -1.005 | 2.4 | -54.5 | -23.0 |
| H15 | 3.755 | -0.255 | -0.114 | -51.7 | -4.3 | 61.4 |
| H16 | 1.732 | -2.370 | 2.287 | -17.3 | 50.5 | -15.7 |

CC(=O)/C=N/C[S@](C)=O

Energy above the relaxed shape: 132.0 kcal/mol

| atom | x (Å) | y (Å) | z (Å) | Fx (kcal/mol/Å) | Fy (kcal/mol/Å) | Fz (kcal/mol/Å) |
| --- | --- | --- | --- | --- | --- | --- |
| C1 | -0.160 | 0.499 | 2.558 | 72.8 | 147.5 | 93.7 |
| C2 | -0.994 | 1.351 | 1.700 | -42.1 | -4.0 | -73.7 |
| O3 | -1.620 | 2.410 | 1.829 | 42.0 | -51.9 | 12.0 |
| C4 | -1.116 | 0.622 | 0.236 | -94.3 | 257.0 | 69.6 |
| N5 | -0.862 | -0.486 | 0.037 | 133.9 | -235.7 | -69.7 |
| C6 | -0.646 | -0.926 | -1.446 | -154.3 | 60.8 | 20.9 |
| S7 | 0.676 | -0.125 | -2.411 | -33.1 | 35.3 | 80.4 |
| C8 | 1.772 | -0.846 | -1.269 | 67.5 | -153.5 | -339.2 |
| O9 | 0.593 | 1.314 | -1.970 | 2.5 | -20.6 | -28.7 |
| H10 | -0.167 | 1.170 | 3.728 | 6.2 | -58.4 | -77.0 |
| H11 | 0.926 | 0.410 | 2.180 | -38.2 | 14.2 | 11.6 |
| H12 | -0.466 | -0.448 | 2.613 | -38.8 | -81.1 | 10.1 |
| H13 | -1.715 | 1.306 | -0.395 | 18.0 | 1.8 | -12.4 |
| H14 | -0.761 | -1.975 | -1.504 | 13.7 | -24.1 | -4.6 |
| H15 | -1.735 | -0.500 | -1.776 | 57.5 | -21.2 | -12.3 |
| H16 | 1.903 | -0.804 | -0.384 | 14.9 | 35.4 | 262.6 |
| H17 | 2.790 | -0.822 | -1.862 | -33.2 | 9.2 | 36.9 |
| H18 | 1.620 | -2.216 | -1.534 | 4.8 | 89.3 | 19.8 |

C=C[C@H](S)O/C=C\C(F)F

Energy above the relaxed shape: 24.4 kcal/mol

| atom | x (Å) | y (Å) | z (Å) | Fx (kcal/mol/Å) | Fy (kcal/mol/Å) | Fz (kcal/mol/Å) |
| --- | --- | --- | --- | --- | --- | --- |
| C1 | 1.990 | -0.457 | 1.730 | 67.3 | -15.1 | 67.8 |
| C2 | 2.281 | 0.354 | 0.716 | 7.3 | -0.9 | 6.2 |
| C3 | 1.343 | 0.691 | -0.394 | -1.7 | -0.2 | -0.1 |
| S4 | 1.075 | 2.492 | -0.507 | 0.1 | 0.0 | 0.2 |
| O5 | 0.143 | -0.034 | -0.227 | 0.1 | -0.1 | 0.2 |
| C6 | -0.701 | -0.010 | -1.290 | 0.5 | 0.1 | -0.6 |
| C7 | -1.940 | -0.490 | -1.217 | -0.1 | -0.3 | 0.1 |
| C8 | -2.518 | -1.041 | 0.031 | -0.8 | 0.0 | -0.3 |
| F9 | -3.769 | -0.535 | 0.224 | 0.4 | 0.0 | 0.2 |
| F10 | -2.667 | -2.395 | -0.063 | 0.0 | 0.2 | 0.0 |
| H11 | 2.939 | -0.701 | 2.736 | -75.4 | 19.4 | -79.6 |
| H12 | 1.031 | -0.944 | 1.806 | 2.3 | -2.7 | 5.5 |
| H13 | 3.244 | 0.841 | 0.649 | -0.1 | 0.1 | -0.4 |
| H14 | 1.793 | 0.439 | -1.360 | 0.1 | -0.1 | 0.4 |
| H15 | 0.762 | 2.649 | 0.785 | 0.0 | -0.3 | -0.1 |
| H16 | -0.300 | 0.403 | -2.208 | -0.2 | -0.1 | 0.4 |
| H17 | -2.562 | -0.491 | -2.099 | 0.0 | -0.1 | 0.0 |
| H18 | -1.925 | -0.831 | 0.917 | 0.2 | 0.0 | 0.2 |